# Computed geometry and vibrations of FC(F)(F)C/C=C\c1cccc(C2CC2)c1, C13H13F3 (isolated molecules, Å, at the energy minimum)

29
FC(F)(F)C/C=C\c1cccc(C2CC2)c1 C13H13F3
H 1.8631 -0.7423 -0.0969
H 1.6916 -2.6672 2.3156
F 1.9281 0.7524 2.0596
C -2.0918 -0.1674 -1.9202
C 2.2953 -1.2085 0.7856
C -0.6262 -0.0928 -0.0235
C -1.2105 2.0491 -1.2068
C 0.0048 -2.1920 1.1924
C -2.2175 -1.5442 -1.7659
H -2.8448 -2.1059 -2.4439
F 3.4606 -0.5976 2.7437
H -0.5725 -2.9224 1.7480
H -0.0334 0.4663 0.6882
H 0.8187 2.2385 -0.3211
H -1.8054 3.8747 -0.0782
H -1.6388 -3.2690 -0.6258
C -1.3009 0.5775 -1.0462
H 0.3348 3.6351 -1.3836
H -1.7053 2.4268 -2.0907
C -1.2560 2.9497 0.0047
C 2.8653 -0.1124 1.6468
H 3.1471 -1.8129 0.4701
C -0.7221 -1.4762 0.1268
C 1.2994 -2.0645 1.5065
C -1.5436 -2.1980 -0.7449
C 0.0171 2.8074 -0.7685
H -1.3183 2.4611 0.9661
F 3.7837 0.5973 0.9791
H -2.6225 0.3372 -2.7169

Vibrational wavenumbers, cm⁻¹: 25, 44, 48, 63, 99, 114, 156, 188, 224, 268, 342, 374, 388, 407, 420, 470, 487, 539, 544, 554, 584, 653, 685, 710, 727, 763, 793, 812, 834, 862, 887, 903, 927, 940, 951, 956, 992, 1000, 1015, 1044, 1051, 1077, 1087, 1109, 1133, 1140, 1176, 1180, 1188, 1207, 1223, 1251, 1268, 1289, 1306, 1319, 1350, 1386, 1417, 1446, 1470, 1476, 1481, 1509, 1532, 1628, 1654, 1700, 3065, 3133, 3144, 3147, 3152, 3169, 3174, 3180, 3182, 3192, 3200, 3231, 3244
Zero-point energy: 144.5 kcal/mol
Entropy at 298.15 K (vibrations below 60 cm^-1 counted as 60): 504.9 J/(mol K)
Rotational constants (GHz): 0.735, 0.362, 0.265